Bond dissociation enthalpies of C=Cc1cnnc(O)n1, computed (gas phase, 298.15 K, machine-learned potential, ±2 kJ/mol)

{"bond": "O-H", "radicals_formed": "C=Cc1cnnc([O])n1 + [H]", "bond_dissociation_enthalpy_kj_per_mol": 400}
{"bond": "C-H", "radicals_formed": "C=[C]c1cnnc(O)n1 + [H]", "bond_dissociation_enthalpy_kj_per_mol": 444}
{"bond": "C-H", "radicals_formed": "C=Cc1[c]nnc(O)n1 + [H]", "bond_dissociation_enthalpy_kj_per_mol": 458}
{"bond": "C-H", "radicals_formed": "[CH]=Cc1cnnc(O)n1 + [H]", "bond_dissociation_enthalpy_kj_per_mol": 468}
{"bond": "C-C", "radicals_formed": "[CH]=C + Oc1n[c]cnn1", "bond_dissociation_enthalpy_kj_per_mol": 469}
{"bond": "C-O", "radicals_formed": "C=Cc1cnn[c]n1 + [OH]", "bond_dissociation_enthalpy_kj_per_mol": 496}